Proton affinities, calculated (gas phase, 298.15 K, ±0.5 kcal/mol):

CC(=O)NCC(O)CF

| ion formed | atom | proton affinity (kcal/mol) |
| --- | --- | --- |
| CC(=[OH+])NCC(O)CF | O | 217.6 |

CC(=O)NCC(O)CN(C)C

| ion formed | atom | proton affinity (kcal/mol) |
| --- | --- | --- |
| CC(=O)NCC(O)C[NH+](C)C | N | 241.1 |

CC(=O)NCC(O)CS

| ion formed | atom | proton affinity (kcal/mol) |
| --- | --- | --- |
| CC(=[OH+])NCC(O)CS | O | 220.0 |

CC(=O)NCC(O)CS(C)(=O)=O

| ion formed | atom | proton affinity (kcal/mol) |
| --- | --- | --- |
| CC(=[OH+])NCC(O)CS(C)(=O)=O | O | 221.5 |
| CC(=O)NCC(O)CS(C)(=O)=[OH+] | O | 206.0 |

CC(=O)NCC(O)C[N+](=O)[O-]

| ion formed | atom | proton affinity (kcal/mol) |
| --- | --- | --- |
| CC(=[OH+])NCC(O)C[N+](=O)[O-] | O | 213.1 |

CC(=O)OCC(O)CBr

| ion formed | atom | proton affinity (kcal/mol) |
| --- | --- | --- |
| CC(=[OH+])OCC(O)CBr | O | 205.8 |
| CC(=O)[OH+]CC(O)CBr | O | 182.0 |

CC(=O)OCC(O)CC(=O)O

| ion formed | atom | proton affinity (kcal/mol) |
| --- | --- | --- |
| CC(=O)OCC([OH2+])CC(=O)O | O | 212.2 |
| CC(=O)OCC(O)CC(O)=[OH+] | O | 209.8 |
| CC(=[OH+])OCC(O)CC(=O)O | O | 206.8 |

CC(=O)OCC(O)CC(C)C

| ion formed | atom | proton affinity (kcal/mol) |
| --- | --- | --- |
| CC(=[OH+])OCC(O)CC(C)C | O | 211.0 |
| CC(=O)[OH+]CC(O)CC(C)C | O | 187.7 |

CC(=O)OCC(O)CC(F)(F)F

| ion formed | atom | proton affinity (kcal/mol) |
| --- | --- | --- |
| CC(=[OH+])OCC(O)CC(F)(F)F | O | 204.4 |
| CC(=O)[OH+]CC(O)CC(F)(F)F | O | 181.5 |

CC(=O)OCC(O)CC1CC1

| ion formed | atom | proton affinity (kcal/mol) |
| --- | --- | --- |
| CC(=[OH+])OCC(O)CC1CC1 | O | 213.3 |
| CC(=O)[OH+]CC(O)CC1CC1 | O | 191.4 |

CC(=O)OCC(O)CC=O

| ion formed | atom | proton affinity (kcal/mol) |
| --- | --- | --- |
| CC(=[OH+])OCC(O)CC=O | O | 211.6 |
| CC(=O)OCC([OH2+])CC=O | O | 210.5 |
| CC(=O)OCC(O)CC=[OH+] | O | 199.7 |

CC(=O)OCC(O)CCN

| ion formed | atom | proton affinity (kcal/mol) |
| --- | --- | --- |
| CC(=O)OCC(O)CC[NH3+] | N | 233.0 |